## Electron affinities of radicals (calculated, isolated molecules, 298.15 K, machine-learned potential, ±0.03 eV)

radical: anion | electron affinity (eV)
[C]#CCC(CCN)Cc1ccccc1: [C-]#CCC(CCN)Cc1ccccc1 | 3.119
C#CCC(CC[NH])Cc1ccccc1: C#CCC(CC[NH-])Cc1ccccc1 | 1.099
[O]CCCCCCCc1ccccc1: [O-]CCCCCCCc1ccccc1 | 2.256
[CH2]C(=O)N=CS(C)(=O)=O: [CH2-]C(=O)N=CS(C)(=O)=O | 2.847
[CH2]S(=O)(=O)C=NC(C)=O: [CH2-]S(=O)(=O)C=NC(C)=O | 2.947
COC(=O)[CH]c1cccc(N[N+](=O)[O-])c1: COC(=O)[CH-]c1cccc(N[N+](=O)[O-])c1 | 2.407